A distorted molecule, computed positions (Å) and forces (kJ/mol/Å, ±0.9). Atoms in the order of the SMILES, hydrogens last

C=COCC(=C)c1ccc(Cl)cc1:

Energy above the relaxed shape: 63.8 kJ/mol

{"atoms": ["C", "C", "O", "C", "C", "C", "C", "C", "C", "C", "Cl", "C", "C", "H", "H", "H", "H", "H", "H", "H", "H", "H", "H", "H"],
 "positions": [[-3.964, -0.899, -0.391], [-2.723, -1.248, -0.938], [-1.461, -1.176, -0.456], [-1.329, -0.626, 0.845], [0.128, -0.531, 1.181], [0.576, -1.077, 2.318], [1.004, 0.223, 0.259], [2.376, -0.042, 0.195], [3.213, 0.688, -0.636], [2.674, 1.695, -1.424], [3.709, 2.613, -2.464], [1.314, 1.966, -1.402], [0.488, 1.224, -0.567], [-3.888, -0.479, 0.672], [-4.781, -1.004, -0.859], [-2.72, -1.658, -1.937], [-1.844, -1.257, 1.573], [-1.799, 0.363, 0.865], [-0.087, -1.64, 2.96], [1.6, -0.96, 2.642], [2.793, -0.845, 0.785], [4.27, 0.474, -0.683], [0.909, 2.743, -2.033], [-0.571, 1.437, -0.566]],
 "forces": [[941.2, 97.5, 478.3], [-272.9, 27.7, 0.0], [-60.9, 9.3, 9.6], [-3.4, 5.5, 13.1], [2.7, -1.3, 2.8], [-2.9, -0.4, -0.9], [-1.5, 0.2, 0.4], [-1.9, 1.1, -1.0], [1.9, -0.9, 1.6], [-0.8, 0.8, -1.1], [0.4, -0.4, -0.2], [-1.2, 1.4, -1.5], [1.7, -1.2, 0.8], [-71.3, -59.7, -166.2], [-555.3, -75.6, -327.0], [20.7, -5.1, -7.0], [1.3, 0.4, -1.5], [-0.2, -0.2, -0.1], [1.0, 0.9, -1.2], [0.7, 0.0, 0.4], [0.7, -0.8, 0.7], [0.0, 0.1, -0.4], [0.3, -0.4, 0.7], [-0.5, 0.7, -0.3]]}